Conformers (computed, gas phase, atoms numbered as in the SMILES, hydrogens last, ±0.4 kJ/mol)

CSc1ccc2cc3c(cc2c1C(F)F)C[C@H](C(N)=O)CC3

conformer	shape	ΔE (kJ/mol)
1	C1-S2-C3-C4 -63°; C11-C12-C13-F14 -63°; C16-C17-C18-N19 -6°; C17-C18-N19-H34 -13°	0.00
2	C1-S2-C3-C4 -103°; C11-C12-C13-F14 -54°; C16-C17-C18-N19 128°; C17-C18-N19-H34 -179°	0.31
3	C1-S2-C3-C4 -70°; C11-C12-C13-F14 -60°; C16-C17-C18-N19 124°; C17-C18-N19-H34 -179°	0.79
4	C1-S2-C3-C4 -75°; C11-C12-C13-F14 -59°; C16-C17-C18-N19 123°; C17-C18-N19-H34 -5°	0.79
5	C1-S2-C3-C4 74°; C11-C12-C13-F14 -58°; C16-C17-C18-N19 123°; C17-C18-N19-H34 -4°	1.03

C#C[SiH2]OCC(=O)OC

conformer	shape	ΔE (kJ/mol)
1	C2-Si3-O4-C5 29°; Si3-O4-C5-C6 53°; O4-C5-C6-O7 -9°; C5-C6-O8-C9 178°	0.00
2	C2-Si3-O4-C5 -40°; Si3-O4-C5-C6 88°; O4-C5-C6-O7 -172°; C5-C6-O8-C9 -179°	9.15
3	C2-Si3-O4-C5 -58°; Si3-O4-C5-C6 -176°; O4-C5-C6-O7 -1°; C5-C6-O8-C9 180°	10.10

C[C@](O)(C#N)[C@H](C(=O)c1nnc([N+](=O)[O-])o1)[Si](C)(C)C

conformer	shape	ΔE (kJ/mol)
1	C1-C2-O3-H24 72°; C1-C2-C6-C7 -58°; C2-C6-C7-O8 -40°; C6-C7-C9-N10 -14°; N11-C12-N13-O14 0°; hydrogen bond O3-H···O8 2.04 Å	0.00
2	C1-C2-O3-H24 65°; C1-C2-C6-C7 -55°; C2-C6-C7-O8 -33°; C6-C7-C9-N10 -13°; N11-C12-N13-O14 -4°; hydrogen bond O3-H···O8 2.11 Å	1.42
3	C1-C2-O3-H24 66°; C1-C2-C6-C7 -55°; C2-C6-C7-O8 -33°; C6-C7-C9-N10 157°; N11-C12-N13-O14 -178°; hydrogen bond O3-H···O8 2.13 Å	8.97
4	C1-C2-O3-H24 -66°; C1-C2-C6-C7 -176°; C2-C6-C7-O8 -50°; C6-C7-C9-N10 -4°; N11-C12-N13-O14 178°	9.94
5	C1-C2-O3-H24 -58°; C1-C2-C6-C7 73°; C2-C6-C7-O8 -46°; C6-C7-C9-N10 -8°; N11-C12-N13-O14 179°	11.43

C[C@](O)(C#N)[C@@H](C(=O)c1nnc([N+](=O)[O-])o1)[Si](C)(C)C

conformer	shape	ΔE (kJ/mol)
1	C1-C2-O3-H24 175°; C1-C2-C6-C7 177°; C2-C6-C7-O8 40°; C6-C7-C9-N10 7°; N11-C12-N13-O14 -178°; hydrogen bond O3-H···O8 2.00 Å	0.00
2	C1-C2-O3-H24 -174°; C1-C2-C6-C7 148°; C2-C6-C7-O8 -143°; C6-C7-C9-N10 13°; N11-C12-N13-O14 -180°; hydrogen bond O3-H···N10 1.94 Å	3.29
3	C1-C2-O3-H24 -176°; C1-C2-C6-C7 166°; C2-C6-C7-O8 36°; C6-C7-C9-N10 8°; N11-C12-N13-O14 -178°; hydrogen bond O3-H···O8 2.14 Å	5.36
4	C1-C2-O3-H24 175°; C1-C2-C6-C7 178°; C2-C6-C7-O8 38°; C6-C7-C9-N10 -169°; N11-C12-N13-O14 -9°; hydrogen bond O3-H···O8 1.98 Å	11.12
5	C1-C2-O3-H24 -52°; C1-C2-C6-C7 -73°; C2-C6-C7-O8 54°; C6-C7-C9-N10 3°; N11-C12-N13-O14 178°	13.01

Cc1c(Cl)ccc2cccc(P(C)C)c12

conformer	shape	ΔE (kJ/mol)
1	C10-C11-P12-C13 111°	0.00
2	C10-C11-P12-C13 -69°	8.30
3	C10-C11-P12-C13 -122°	29.33
4	C10-C11-P12-C13 146°	31.91

CC(=O)C[C@H]1C[C@@H]2CCO[C@]2(C)C1

conformer	shape	ΔE (kJ/mol)
1	C1-C2-C4-C5 -174°; C2-C4-C5-C6 68°	0.00
2	C1-C2-C4-C5 -59°; C2-C4-C5-C6 -175°	2.66
3	C1-C2-C4-C5 -168°; C2-C4-C5-C6 66°	2.71
4	C1-C2-C4-C5 75°; C2-C4-C5-C6 61°	3.03
5	C1-C2-C4-C5 -58°; C2-C4-C5-C6 -175°	6.08